Bonds broken and formed (computed, isolated molecules, 298.15 K, bond dissociation enthalpies in kcal/mol, ±0.7 kcal/mol)

N#CCNS(=O)(=O)c1cccc([N+](=O)[O-])c1 + CCl (chloromethane) → C (methane) + N#CC(Cl)NS(=O)(=O)c1cccc([N+](=O)[O-])c1
Broken: H-C in N#CCNS(=O)(=O)c1cccc([N+](=O)[O-])c1 87.8, C-Cl in CCl (chloromethane) 83.6
Formed: H-C in C (methane) 104.7, C-Cl in N#CC(Cl)NS(=O)(=O)c1cccc([N+](=O)[O-])c1 66.3
ΔH = 171.4 - 171.0 = 0.4 kcal/mol

N#Cc1cccc(S(=O)(=O)NCC(N)=O)c1 + CCl (chloromethane) → CC#N (acetonitrile) + NC(=O)CNS(=O)(=O)c1cccc(Cl)c1
Broken: C-C in N#Cc1cccc(S(=O)(=O)NCC(N)=O)c1 133.1, C-Cl in CCl (chloromethane) 83.6
Formed: C-C in CC#N (acetonitrile) 122.3, C-Cl in NC(=O)CNS(=O)(=O)c1cccc(Cl)c1 96.2
ΔH = 216.7 - 218.5 = -1.8 kcal/mol

N#Cc1cccc(S(=O)(=O)NCS)c1 + O (water) → N#Cc1cccc(S(=O)(=O)NCO)c1 + S (hydrogen sulfide)
Broken: C-S in N#Cc1cccc(S(=O)(=O)NCS)c1 69.1, O-H in O (water) 118.6
Formed: C-O in N#Cc1cccc(S(=O)(=O)NCO)c1 95.0, S-H in S (hydrogen sulfide) 90.9
ΔH = 187.7 - 185.9 = 1.8 kcal/mol